## Conformers, calculated (isolated molecules, atoms numbered as in the SMILES, hydrogens last, ±0.004 eV)

### Cc1cccc(-c2ccc([N+](=O)[O-])cc2)c1

conformer	shape	ΔE (eV)
1	C5-C6-C7-C8 -38°; C9-C10-N11-O12 179°	0.000
2	C5-C6-C7-C8 -89°; C9-C10-N11-O12 180°	0.102

### Cc1cccc(C2CC2)c1

conformer	shape	ΔE (eV)
1	C5-C6-C7-C8 -35°	0.000
2	C5-C6-C7-C8 -144°	0.001
3	C5-C6-C7-C8 -56°	0.042

### Cc1cccc(C2CCC2)c1

conformer	shape	ΔE (eV)
1	C5-C6-C7-C8 -53°	0.000
2	C5-C6-C7-C8 -126°	0.000
3	C5-C6-C7-C8 -37°	0.006
4	C5-C6-C7-C8 -83°	0.066
5	C5-C6-C7-C8 -83°	0.067